Bond lengths and angles (computed, isolated molecules, atoms numbered as in the SMILES, hydrogens last)

**N[C@@H]1c2snnc2S[C@@H]1S[C@@H]1C[C@@H](Cl)c2cc(Br)nc(S)c21**

bond	length (Å)
N1-C2	1.446
C2-C3	1.504
C3:S4	1.682
S4:N5	1.699
N5:N6	1.291
N6:C7	1.354
C7-S8	1.753
S8-C9	1.831
C9-S10	1.817
S10-C11	1.832
C11-C12	1.539
C12-C13	1.532
C13-Cl14	1.780
C13-C15	1.504
C15:C16	1.383
C16:C17	1.392
C17-Br18	1.890
C17:N19	1.322
N19:C20	1.336
C20-S21	1.756
C20:C22	1.392
C9-C2	1.557
C22-C11	1.502
C7:C3	1.367
C22:C15	1.389

angle	value (degrees)
N1-C2-C3	118.8
N1-C2-C9	111.5
C3-C2-C9	103.7
C2-C3-S4	138.2
C2-C3-C7	114.8
S4-C3-C7	106.9
C3-S4-N5	92.8
S4-N5-N6	111.8
N5-N6-C7	112.3
N6-C7-S8	129.3
N6-C7-C3	116.2
S8-C7-C3	114.5
C7-S8-C9	89.4
S8-C9-S10	108.0

**N[C@@H]1c2snnc2S[C@@H]1S[C@@H]1C[C@H](Cl)c2cc(Br)nc(S)c21**

bond	length (Å)
N1-C2	1.440
C2-C3	1.494
C3:S4	1.680
S4:N5	1.696
N5:N6	1.293
N6:C7	1.355
C7-S8	1.754
S8-C9	1.832
C9-S10	1.819
S10-C11	1.816
C11-C12	1.544
C12-C13	1.530
C13-Cl14	1.783
C13-C15	1.501
C15:C16	1.384
C16:C17	1.389
C17-Br18	1.891
C17:N19	1.321
N19:C20	1.339
C20-S21	1.759
C20:C22	1.398
C9-C2	1.574
C22-C11	1.511
C7:C3	1.367
C22:C15	1.390

angle	value (degrees)
N1-C2-C3	113.9
N1-C2-C9	117.8
C3-C2-C9	103.3
C2-C3-S4	137.6
C2-C3-C7	115.1
S4-C3-C7	107.2
C3-S4-N5	92.6
S4-N5-N6	112.1
N5-N6-C7	112.1
N6-C7-S8	129.4
N6-C7-C3	116.0
S8-C7-C3	114.6
C7-S8-C9	89.3
S8-C9-S10	113.9

**N[C@@H]1c2snnc2S[C@H]1S[C@@H]1C[C@H](Cl)c2cc(Br)nc(S)c21**

bond	length (Å)
N1-C2	1.442
C2-C3	1.496
C3:S4	1.681
S4:N5	1.693
N5:N6	1.293
N6:C7	1.355
C7-S8	1.755
S8-C9	1.842
C9-S10	1.795
S10-C11	1.828
C11-C12	1.543
C12-C13	1.533
C13-Cl14	1.798
C13-C15	1.501
C15:C16	1.385
C16:C17	1.391
C17-Br18	1.889
C17:N19	1.323
N19:C20	1.335
C20-S21	1.756
C20:C22	1.394
C9-C2	1.557
C22-C11	1.501
C7:C3	1.370
C22:C15	1.388

angle	value (degrees)
N1-C2-C3	114.0
N1-C2-C9	115.2
C3-C2-C9	102.8
C2-C3-S4	137.2
C2-C3-C7	115.6
S4-C3-C7	107.1
C3-S4-N5	92.7
S4-N5-N6	112.1
N5-N6-C7	112.2
N6-C7-S8	129.2
N6-C7-C3	115.9
S8-C7-C3	114.9
C7-S8-C9	88.4
S8-C9-S10	114.0

**N/C=C/[C@@H]1NCc2[nH]nnc2[C@@H]1CO**

bond	length (Å)
N1-C2	1.389
C2=C3	1.337
C3-C4	1.493
C4-N5	1.485
N5-C6	1.466
C6-C7	1.486
C7:N8	1.349
N8:N9	1.349
N9:N10	1.301
N10:C11	1.363
C11-C12	1.489
C12-C13	1.529
C13-O14	1.414
C12-C4	1.547
C11:C7	1.365

angle	value (degrees)
N1-C2-C3	126.0
C2-C3-C4	122.2
C3-C4-N5	108.8
C3-C4-C12	113.5
N5-C4-C12	108.6
C4-N5-C6	113.4
N5-C6-C7	106.3
C6-C7-N8	130.7
C6-C7-C11	125.2
N8-C7-C11	104.1
C7-N8-N9	111.0
N8-N9-N10	107.2
N9-N10-C11	108.8
N10-C11-C12	127.5

**N/C=C\[C@@H]1NCc2[nH]nnc2[C@@H]1CO**

bond	length (Å)
N1-C2	1.383
C2=C3	1.342
C3-C4	1.505
C4-N5	1.486
N5-C6	1.466
C6-C7	1.494
C7:N8	1.350
N8:N9	1.347
N9:N10	1.303
N10:C11	1.362
C11-C12	1.491
C12-C13	1.525
C13-O14	1.413
C12-C4	1.542
C11:C7	1.367

angle	value (degrees)
N1-C2-C3	124.5
C2-C3-C4	122.2
C3-C4-N5	109.8
C3-C4-C12	113.3
N5-C4-C12	111.2
C4-N5-C6	113.4
N5-C6-C7	109.8
C6-C7-N8	131.8
C6-C7-C11	124.4
N8-C7-C11	103.8
C7-N8-N9	111.5
N8-N9-N10	106.9
N9-N10-C11	109.0
N10-C11-C12	127.5

**NCC#CN(CCO)S(=O)(=O)c1nnc(OC(F)(F)F)s1**

bond	length (Å)
N1-C2	1.459
C2-C3	1.470
C3#C4	1.207
C4-N5	1.355
N5-C6	1.475
C6-C7	1.517
C7-O8	1.411
N5-S9	1.646
S9=O10	1.419
S9=O11	1.416
S9-C12	1.765
C12:N13	1.297
N13:N14	1.369
N14:C15	1.294
C15-O16	1.350
O16-C17	1.379
C17-F18	1.318
C17-F19	1.318
C17-F20	1.316
C15:S21	1.721
S21:C12	1.721

angle	value (degrees)
N1-C2-C3	115.7
C2-C3-C4	175.7
C3-C4-N5	178.7
C4-N5-C6	119.0
C4-N5-S9	117.8
C6-N5-S9	120.3
N5-C6-C7	112.7
C6-C7-O8	113.2
N5-S9-O10	107.2
N5-S9-O11	107.0
N5-S9-C12	103.8
O10-S9-O11	123.9
O10-S9-C12	105.6
O11-S9-C12	107.7